Reaction thermochemistry, calculated (gas phase, 298.15 K, machine-learned potential, ±2 kJ/mol)

reaction: heat of reaction (kJ/mol); ΔG (kJ/mol); log10 K
O=S(=O)(CS)NCCl + O ⇌ O=S(=O)(CS)NCO + Cl: 8; 10; -1.8
O=S(=O)(CS)NCCl + ClCl ⇌ O=S(=O)(NCCl)C(S)Cl + Cl: -81; -81; 14.1
O=S(=O)(CS)NCCl + ClCl ⇌ O=S(=O)(CS)NC(Cl)Cl + Cl: -101; -99; 17.3
O=C1OC(F)CC1Cl + ClCl ⇌ O=C1OC(F)CC1(Cl)Cl + Cl: -97; -93; 16.4
O=C1OC(F)CC1Cl ⇌ O=C1C=CC(F)O1 + Cl: 46; 1; -0.2
O=C1OC(F)CC1Cl + O ⇌ O=C1OC(F)CC1O + Cl: 4; 6; -1.1
O=C1OC(F)CC1Cl + ClCl ⇌ O=C1OC(F)(Cl)CC1Cl + Cl: -116; -113; 19.8
CC(=NO)C(F)(F)F + C ⇌ CC(F)(F)F + CC=NO: -9; -13; 2.3
CC(=NO)C(F)(F)F + [H][H] ⇌ CC(NO)C(F)(F)F: -68; -30; 5.2
CC(=NO)C(F)(F)F + ClCl ⇌ ON=C(CCl)C(F)(F)F + Cl: -94; -89; 15.7
O=C=NCB(O)O + ClCl ⇌ O=C=NC(Cl)B(O)O + Cl: -110; -108; 19.0